Enthalpies of isomers, computed (isolated molecules, 298.15 K)

C14H20BNO5S (±0.3 kcal/mol)

isomer	relative enthalpy (kcal/mol)
CN(CS(=O)(=O)[C@@H]1CCC[C@@H]1B(O)O)C(=O)c1ccccc1	4.4
CN(CS(=O)(=O)[C@@H]1CCC[C@H]1B(O)O)C(=O)c1ccccc1	0.0

C8H16OSSi (±0.2 kcal/mol)

isomer	relative enthalpy (kcal/mol)
C=C[C@@H]([SiH3])C[C@H](C=C)[S@@](C)=O	1.1
C=C[C@@H]([SiH3])C[C@@H](C=C)[S@](C)=O	0.0
C=C[C@@H]([SiH3])C[C@@H](C=C)[S@@](C)=O	1.0
C=C[C@@H]([SiH3])C[C@H](C=C)[S@](C)=O	0.4

C10H17N3O2S (±0.3 kcal/mol)

isomer	relative enthalpy (kcal/mol)
CS(=O)(=O)[C@@H]1CC[C@H](Cn2cccn2)NC1	2.0
CS(=O)(=O)[C@@H]1CC[C@@H](Cn2cccn2)NC1	0.0

C8H18O2Si (±0.5 kcal/mol)

isomer	relative enthalpy (kcal/mol)
COC[C@@H](CC=O)[Si](C)(C)C	38.5
CCC[C@@H](C(=O)O)[Si](C)(C)C	0.0
C[Si](C)(C)[C@@H](C=O)CCCO	25.1
CO[C@@H](CC=O)C[Si](C)(C)C	36.6
C[Si](C)(C)C[C@@H](C=O)CCO	28.9
C[Si](C)(C)CCCCC(=O)O	2.9
C[Si](C)(C)C[C@@H](CO)CC=O	28.8
CC(=O)OCCC[Si](C)(C)C	10.2

C4H4F2N2O (±0.4 kcal/mol)

isomer	relative enthalpy (kcal/mol)
Nc1cnoc1C(F)F	34.1
Oc1cnc(C(F)F)[nH]1	0.0
FC(F)Oc1cnc[nH]1	2.9
Oc1ccn(C(F)F)n1	7.9

C13H13NO3 (±0.3 kcal/mol)

isomer	relative enthalpy (kcal/mol)
C=CC[C@@H]1C(=O)NC(=O)[C@H]1Oc1ccccc1	0.0
C=CC[C@@H]1C(=O)NC(=O)[C@@H]1Oc1ccccc1	1.3